Calculated positions (Å), relaxed molecules. Atoms in the order of the SMILES, hydrogens last

**COC/C(Cc1ccc(Cl)cc1)=N\O**

atom	x (Å)	y (Å)	z (Å)
C1	1.746	2.355	-1.226
O2	0.805	1.952	-0.257
C3	1.410	1.158	0.737
C4	0.345	0.649	1.663
C5	-1.072	0.551	1.181
C6	-1.204	-0.495	0.098
C7	-1.042	-1.845	0.408
C8	-1.153	-2.823	-0.571
C9	-1.427	-2.441	-1.878
Cl10	-1.567	-3.653	-3.109
C11	-1.588	-1.105	-2.214
C12	-1.472	-0.139	-1.220
N13	0.582	0.221	2.843
O14	1.956	0.305	3.146
H15	1.222	2.984	-1.940
H16	2.167	1.490	-1.745
H17	2.560	2.925	-0.771
H18	2.150	1.731	1.301
H19	1.930	0.302	0.287
H20	-1.390	1.517	0.793
H21	-1.697	0.292	2.035
H22	-0.824	-2.133	1.429
H23	-1.033	-3.870	-0.331
H24	-1.799	-0.828	-3.236
H25	-1.584	0.906	-1.476
H26	1.979	-0.002	4.054

C4=N13 Z: C3 and O14 on the same side

**COCOCCCl**

atom	x (Å)	y (Å)	z (Å)
C1	-1.769	0.299	1.389
O2	-0.507	-0.249	1.737
C3	-0.106	-1.252	0.859
O4	0.108	-0.791	-0.447
C5	1.182	0.122	-0.534
C6	1.197	0.708	-1.919
Cl7	-0.208	1.773	-2.187
H8	-1.730	0.797	0.420
H9	-2.022	1.018	2.162
H10	-2.531	-0.485	1.357
H11	0.813	-1.664	1.281
H12	-0.873	-2.024	0.766
H13	2.131	-0.401	-0.362
H14	1.080	0.912	0.212
H15	2.087	1.311	-2.066
H16	1.149	-0.075	-2.670

**C/C(Br)=C/CO**

atom	x (Å)	y (Å)	z (Å)
C1	-0.847	-0.618	-1.883
C2	0.096	-0.316	-0.767
Br3	1.916	-0.259	-1.330
C4	-0.244	-0.107	0.503
C5	0.655	0.220	1.650
O6	0.306	1.468	2.240
H7	-1.870	-0.632	-1.510
H8	-0.764	0.132	-2.668
H9	-0.618	-1.586	-2.327
H10	-1.305	-0.147	0.729
H11	0.528	-0.516	2.442
H12	1.699	0.208	1.340
H13	0.448	2.150	1.581

C2=C4 Z: Br3 and C5 on the same side

**O=[N+]([O-])c1ccc([C@@H]2C[C@@H]2CCO)cc1**

atom	x (Å)	y (Å)	z (Å)
O1	0.481	3.499	3.549
N2	1.195	3.231	2.593
O3	2.069	3.963	2.150
C4	0.988	1.941	1.930
C5	1.778	1.611	0.841
C6	1.576	0.387	0.216
C7	0.592	-0.498	0.662
C8	0.306	-1.799	0.010
C9	1.048	-2.302	-1.199
C10	-0.378	-1.874	-1.348
C11	-0.723	-0.622	-2.107
C12	-2.040	-0.024	-1.663
O13	-3.056	-0.990	-1.909
C14	-0.176	-0.131	1.774
C15	0.012	1.083	2.414
H16	2.535	2.301	0.504
H17	2.202	0.123	-0.622
H18	-0.015	-2.561	0.707
H19	1.800	-1.659	-1.634
H20	1.286	-3.354	-1.233
H21	-1.114	-2.660	-1.432
H22	-0.782	-0.851	-3.174
H23	0.058	0.129	-1.982
H24	-2.240	0.893	-2.224
H25	-1.995	0.225	-0.599
H26	-3.897	-0.625	-1.631
H27	-0.934	-0.812	2.138
H28	-0.577	1.374	3.270

**C=C(C)c1cc(B(O)O)n[nH]1**

atom	x (Å)	y (Å)	z (Å)
C1	-1.579	-1.367	2.403
C2	-1.275	-1.211	1.107
C3	-1.904	-2.060	0.043
C4	-0.314	-0.219	0.635
C5	0.159	0.041	-0.635
C6	1.076	1.111	-0.498
B7	1.905	1.803	-1.612
O8	1.728	1.327	-2.884
O9	2.747	2.823	-1.284
N10	1.160	1.487	0.786
N11	0.322	0.677	1.438
H12	-2.297	-2.110	2.714
H13	-1.124	-0.772	3.184
H14	-2.611	-2.761	0.480
H15	-1.144	-2.624	-0.498
H16	-2.429	-1.441	-0.685
H17	-0.111	-0.465	-1.544
H18	2.253	1.761	-3.556
H19	3.224	3.206	-2.020
H20	0.215	0.792	2.428

**C/N=C\CCl**

atom	x (Å)	y (Å)	z (Å)
C1	-1.040	0.902	0.903
N2	-1.233	-0.290	0.103
C3	-0.282	-0.815	-0.553
C4	1.148	-0.368	-0.674
Cl5	2.226	-1.750	-0.324
H6	-0.004	1.210	1.058
H7	-1.501	0.734	1.874
H8	-1.579	1.720	0.428
H9	-0.515	-1.712	-1.122
H10	1.360	-0.064	-1.697
H11	1.420	0.432	0.002

N2=C3 Z: C1 and C4 on the same side